Electron affinities of radicals (computed, gas phase, 298.15 K, machine-learned potential, ±0.02 eV)

{"radical": "CSCNC(=O)[C](N)N", "anion": "CSCNC(=O)[C-](N)N", "electron_affinity_ev": 1.048}
{"radical": "CSCNC(=O)[C](C)N", "anion": "CSCNC(=O)[C-](C)N", "electron_affinity_ev": 1.109}
{"radical": "CO[C](N)C(=O)NCS", "anion": "CO[C-](N)C(=O)NCS", "electron_affinity_ev": 1.125}
{"radical": "CO[C](N)C(=O)NCF", "anion": "CO[C-](N)C(=O)NCF", "electron_affinity_ev": 1.164}
{"radical": "CSCNC(=O)[C](N)O", "anion": "CSCNC(=O)[C-](N)O", "electron_affinity_ev": 1.178}
{"radical": "COCNC(=O)[C](N)F", "anion": "COCNC(=O)[C-](N)F", "electron_affinity_ev": 1.207}
{"radical": "CP(C)CNC(=O)[CH]N", "anion": "CP(C)CNC(=O)[CH-]N", "electron_affinity_ev": 1.211}
{"radical": "CSCNC(=O)[C](N)F", "anion": "CSCNC(=O)[C-](N)F", "electron_affinity_ev": 1.287}
{"radical": "CS[C](N)C(=O)NCN", "anion": "CS[C-](N)C(=O)NCN", "electron_affinity_ev": 1.384}
{"radical": "COCNC(=O)[C](N)S", "anion": "COCNC(=O)[C-](N)S", "electron_affinity_ev": 1.449}
{"radical": "CS[C](N)C(=O)NCS", "anion": "CS[C-](N)C(=O)NCS", "electron_affinity_ev": 1.530}
{"radical": "CSC(N)C(=O)NC[NH]", "anion": "CSC(N)C(=O)NC[NH-]", "electron_affinity_ev": 1.573}
{"radical": "CSCNC(=O)C([NH])N", "anion": "CSCNC(=O)C([NH-])N", "electron_affinity_ev": 1.682}
{"radical": "CSCNC(=O)C([NH])O", "anion": "CSCNC(=O)C([NH-])O", "electron_affinity_ev": 1.960}
{"radical": "COC([NH])C(=O)NCS", "anion": "COC([NH-])C(=O)NCS", "electron_affinity_ev": 2.017}
{"radical": "COC([NH])C(=O)NCF", "anion": "COC([NH-])C(=O)NCF", "electron_affinity_ev": 2.049}
{"radical": "COC(N)C(=O)NC[S]", "anion": "COC(N)C(=O)NC[S-]", "electron_affinity_ev": 2.590}
{"radical": "CSC(N)C(=O)NC[S]", "anion": "CSC(N)C(=O)NC[S-]", "electron_affinity_ev": 2.606}
{"radical": "CP(C)C[N]C(=O)CN", "anion": "CP(C)C[N-]C(=O)CN", "electron_affinity_ev": 2.811}
{"radical": "CSCNC(=O)C(N)[O]", "anion": "CSCNC(=O)C(N)[O-]", "electron_affinity_ev": 2.818}
{"radical": "COCNC(=O)C(N)[S]", "anion": "COCNC(=O)C(N)[S-]", "electron_affinity_ev": 2.853}
{"radical": "CSC[N]C(=O)C(C)N", "anion": "CSC[N-]C(=O)C(C)N", "electron_affinity_ev": 3.100}
{"radical": "CSC(N)C(=O)[N]CN", "anion": "CSC(N)C(=O)[N-]CN", "electron_affinity_ev": 3.126}
{"radical": "CSC[N]C(=O)C(N)N", "anion": "CSC[N-]C(=O)C(N)N", "electron_affinity_ev": 3.162}
{"radical": "COC[N]C(=O)C(N)F", "anion": "COC[N-]C(=O)C(N)F", "electron_affinity_ev": 3.251}
{"radical": "CSC[N]C(=O)C(N)F", "anion": "CSC[N-]C(=O)C(N)F", "electron_affinity_ev": 3.274}
{"radical": "COC(N)C(=O)[N]CS", "anion": "COC(N)C(=O)[N-]CS", "electron_affinity_ev": 3.312}
{"radical": "COC[N]C(=O)C(N)S", "anion": "COC[N-]C(=O)C(N)S", "electron_affinity_ev": 3.328}
{"radical": "COC(N)C(=O)[N]CF", "anion": "COC(N)C(=O)[N-]CF", "electron_affinity_ev": 3.350}
{"radical": "CSC(N)C(=O)[N]CS", "anion": "CSC(N)C(=O)[N-]CS", "electron_affinity_ev": 3.356}
{"radical": "C[N]C(=O)C(N)[N+](=O)[O-]", "anion": "C[N-]C(=O)C(N)[N+](=O)[O-]", "electron_affinity_ev": 3.377}
{"radical": "CSC[N]C(=O)C(N)O", "anion": "CSC[N-]C(=O)C(N)O", "electron_affinity_ev": 3.430}